Isomers, calculated (gas phase, 298.15 K)

C14H19N7O3 (±1.4 kJ/mol):

| isomer | relative enthalpy (kJ/mol) |
| --- | --- |
| O=C(OC[C@](/C=N/O)(C1CCCCC1)n1cncn1)c1nc[nH]n1 | 0 |
| O=C(OC[C@](/C=N\O)(C1CCCCC1)n1cncn1)c1nc[nH]n1 | 1 |

C9H9FN2O3 (±3 kJ/mol):

| isomer | relative enthalpy (kJ/mol) |
| --- | --- |
| COC(=O)NC(=O)Nc1ccc(F)cc1 | 0 |
| COC(=O)c1cc(NC(C)=O)cc(F)n1 | 52 |
| CC(=O)NN(C(=O)O)c1ccc(F)cc1 | 108 |
| CC(=O)ONC(=O)Nc1ccc(F)cc1 | 180 |
| O=C(Cc1ccc(F)cc1)NC[N+](=O)[O-] | 333 |
| O=CN(Cc1ccc(F)cc1)C[N+](=O)[O-] | 376 |
| O=[N+]([O-])c1ccc(/C(CCF)=N/O)cc1 | 523 |
| O=N[C@H](CF)Cc1ccc([N+](=O)[O-])cc1 | 605 |

C10H7F3N4 (±3 kJ/mol):

| isomer | relative enthalpy (kJ/mol) |
| --- | --- |
| FC(F)(F)c1cncc(Cc2ccncn2)n1 | 0 |
| FC(F)(F)c1ccncc1/C=N/c1ncc[nH]1 | 6 |

C12H16FNO2 (±1.1 kJ/mol):

| isomer | relative enthalpy (kJ/mol) |
| --- | --- |
| COCC/C(=N\Cc1ccc(F)cc1)OC | 0 |
| COCC/C(=N/Cc1ccc(F)cc1)OC | 16 |

C5H11NO (±0.7 kJ/mol):

| isomer | relative enthalpy (kJ/mol) |
| --- | --- |
| CN(C)/C=C/CO | 0 |
| CN(C)/C=C\CO | 18 |

C11H14N6O2 (±3 kJ/mol):

| isomer | relative enthalpy (kJ/mol) |
| --- | --- |
| CCOc1cnc([C@H](N)C(=O)Nc2ccncn2)[nH]1 | 0 |
| NNc1cc(CNO)c(O)cc1/C=C/c1c[nH]nn1 | 400 |
| C#C[C@]1(CNc2cnn[nH]2)C[C@@H](/C(=N\O)C(C)=O)N1 | 548 |

C5H9FO2S (±0.8 kJ/mol):

| isomer | relative enthalpy (kJ/mol) |
| --- | --- |
| CS(=O)(=O)[C@H]1C[C@@H]1CF | 0 |
| CS(=O)(=O)[C@H]1C[C@H]1CF | 3 |

C17H17NO (±1.2 kJ/mol):

| isomer | relative enthalpy (kJ/mol) |
| --- | --- |
| C#Cc1ccc2c(C(C)C)cc(C)cc2c1/C=N/O | 0 |
| C#Cc1ccc2c(C(C)C)cc(C)cc2c1/C=N\O | 4 |